Computed enthalpies of isomers (isolated molecules, 298.15 K)

**C17H28N4O3 (±4 kJ/mol)**

| isomer | ΔH relative to the lowest isomer listed (kJ/mol) |
| --- | --- |
| CN[C@@]12CCC[C@@H](C(C)C)C[C@H]1COC[C@H]2OC(=O)c1ncn[nH]1 | 0 |
| OCC[C@@]12CCN[C@@H]1CC[C@H]2O[C@@H](O)CN1CCc2n[nH]cc2C1 | 53 |
| CO[C@@H]1N(C#N)[C@@]1(/C=N/O)CO[C@@H]1NC[C@H]2[C@@H]1CC[C@@H]2C(C)(C)C | 318 |

**C5H10O2S (±1.5 kJ/mol)**

| isomer | ΔH relative to the lowest isomer listed (kJ/mol) |
| --- | --- |
| CSCCCC(=O)O | 0 |
| CC(=O)OCCCS | 27 |
| COC(=O)CCCS | 35 |
| C=CS(=O)(=O)CCC | 150 |
| C[S@@](=O)CCCC=O | 150 |
| C[S@@](=O)CC[C@@H]1CO1 | 247 |

**C8H15NO3 (±2 kJ/mol)**

| isomer | ΔH relative to the lowest isomer listed (kJ/mol) |
| --- | --- |
| CC(=O)NCCCCCC(=O)O | 0 |
| CC(=O)OCCCCCC(N)=O | 22 |
| CC(=O)NCCCCOC(C)=O | 33 |
| COC(=O)CCCCCC(N)=O | 35 |
| COC/C(=N\CCC(C)=O)OC | 241 |

**C7H14N2 (±0.8 kJ/mol)**

| isomer | ΔH relative to the lowest isomer listed (kJ/mol) |
| --- | --- |
| C1CC[C@@H]2NNC[C@@H]2C1 | 0 |
| C1CC[C@@H]2NNC[C@H]2C1 | 10 |

**C5H12NO4P (±2 kJ/mol)**

| isomer | ΔH relative to the lowest isomer listed (kJ/mol) |
| --- | --- |
| CO[C@@](O)(CP(C)C)[N+](=O)[O-] | 0 |
| CO[C@@](O)(C[N+](=O)[O-])P(C)C | 42 |

**C7H6N6O3 (±1.1 kJ/mol)**

| isomer | ΔH relative to the lowest isomer listed (kJ/mol) |
| --- | --- |
| ONc1nonc1/C(O)=C/c1cnnnc1 | 0 |
| ONc1nonc1/C(O)=C\c1cnnnc1 | 17 |